**Reaction energies (calculated, gas phase, 298.15 K, ±0.6 kcal/mol)**

reaction,heat of reaction (kcal/mol),Gibbs energy of reaction (kcal/mol),log10 K
C#CCC(N)(O)CC = C#CC=C(N)CC + O,7.3,-4.6,3.4
C#CCC(N)(O)CC + ClCl = C#CCC(N)(O)CCCl + Cl,-28.1,-27.9,20.4